Computed reaction energies (gas phase, 298.15 K, machine-learned potential, ±0.6 kcal/mol):

{"reaction": "Nc1cnc(C2CC2)cn1 + nitric acid (O[N+](=O)[O-]) ⇌ Nc1ncc(C2CC2)nc1[N+](=O)[O-] + water (O)", "type": "nitration of the aromatic ring with nitric acid", "heat_of_reaction_kcal_per_mol": -30.6, "gibbs_energy_of_reaction_kcal_per_mol": -29.3, "log10_k": 21.5}
{"reaction": "Nc1cnc(C2CC2)cn1 + hydrogen ([H][H]) ⇌ CCCc1cnc(N)cn1", "type": "opening of the three-membered ring with hydrogen", "heat_of_reaction_kcal_per_mol": -34.7, "gibbs_energy_of_reaction_kcal_per_mol": -27.0, "log10_k": 19.8}
{"reaction": "Nc1cnc(C2CC2)cn1 + chlorine (ClCl) ⇌ Nc1cnc(C2CC2Cl)cn1 + hydrogen chloride (Cl)", "type": "chlorination of a saturated carbon", "heat_of_reaction_kcal_per_mol": -28.4, "gibbs_energy_of_reaction_kcal_per_mol": -28.0, "log10_k": 20.5}
{"reaction": "Nc1cnc(C2CC2)cn1 + nitric acid (O[N+](=O)[O-]) ⇌ Nc1cnc(C2CC2)c([N+](=O)[O-])n1 + water (O)", "type": "nitration of the aromatic ring with nitric acid", "heat_of_reaction_kcal_per_mol": -24.3, "gibbs_energy_of_reaction_kcal_per_mol": -23.2, "log10_k": 17.0}
{"reaction": "C#CN1CC(Br)CC1=O + ammonia (N) ⇌ C#CN1CC(N)CC1=O + hydrogen bromide (Br)", "type": "exchange of bromine for amino", "heat_of_reaction_kcal_per_mol": 2.7, "gibbs_energy_of_reaction_kcal_per_mol": 3.2, "log10_k": -2.4}
{"reaction": "C#CN1CC(Br)CC1=O + hydrogen chloride (Cl) ⇌ C#CN1CC(Cl)CC1=O + hydrogen bromide (Br)", "type": "exchange of bromine for chlorine", "heat_of_reaction_kcal_per_mol": 1.7, "gibbs_energy_of_reaction_kcal_per_mol": 1.6, "log10_k": -1.2}
{"reaction": "C#CN1CC(Br)CC1=O ⇌ C#CN1C=CCC1=O + hydrogen bromide (Br)", "type": "loss of hydrogen bromide", "heat_of_reaction_kcal_per_mol": 14.0, "gibbs_energy_of_reaction_kcal_per_mol": 3.2, "log10_k": -2.3}
{"reaction": "C#CN1CC(Br)CC1=O ⇌ C#CN1CC=CC1=O + hydrogen bromide (Br)", "type": "loss of hydrogen bromide", "heat_of_reaction_kcal_per_mol": 12.3, "gibbs_energy_of_reaction_kcal_per_mol": 1.5, "log10_k": -1.1}